Conformers of CC#C/C=C\[C@H]1C[C@@H]1c1cccs1 (calculated, isolated molecules, atoms numbered as in the SMILES, hydrogens last, ±0.4 kJ/mol)

conformer,shape,energy above the lowest (kJ/mol)
1,C4-C5-C6-C7 149°; C7-C8-C9-C10 38°,0.0
2,C4-C5-C6-C7 -122°; C7-C8-C9-C10 -111°,5.5
3,C4-C5-C6-C7 -137°; C7-C8-C9-C10 -19°,6.1
4,C4-C5-C6-C7 -34°; C7-C8-C9-C10 19°,7.1
5,C4-C5-C6-C7 -36°; C7-C8-C9-C10 -126°,9.2